Calculated electron affinities of radicals (isolated molecules, 298.15 K, machine-learned potential, ±2 kJ/mol)

radical	anion	electron affinity (kJ/mol)
[NH]Cc1cccc(C(=O)NCC=O)c1	[NH-]Cc1cccc(C(=O)NCC=O)c1	134
NCc1cccc(C(=O)[N]CC=O)c1	NCc1cccc(C(=O)[N-]CC=O)c1	322
NCc1cccc(C(=O)N[CH]C=O)c1	NCc1cccc(C(=O)N[CH-]C=O)c1	197